Reaction enthalpies from bond strengths, calculated (isolated molecules, 298.15 K, bond dissociation enthalpies in kcal/mol, ±0.5 kcal/mol)

CSc1cccc(N(C)C)c1 + hydrogen bromide, Br → bromomethane, CBr + CN(C)c1cccc(S)c1
Broken: C-S in CSc1cccc(N(C)C)c1 66.1, Br-H in hydrogen bromide, Br 87.2
Formed: C-Br in bromomethane, CBr 70.2, S-H in CN(C)c1cccc(S)c1 80.2
ΔH = 153.3 - 150.4 = 2.9 kcal/mol